**Bond dissociation enthalpies of CCC(CC)NC(=O)c1ccccc1 (calculated, isolated molecules, 298.15 K, ±2 kJ/mol)**

| bond | radicals formed | bond dissociation enthalpy (kJ/mol) |
| --- | --- | --- |
| C-C | [CH3] (methyl radical) + [CH2]C(CC)NC(=O)c1ccccc1 | 374.6 |
| C-C | [CH2]C (ethyl radical) + CC[CH]NC(=O)c1ccccc1 | 344.1 |
| C-N | CC[CH]CC + [NH]C(=O)c1ccccc1 | 395.6 |
| C-N | CCC([NH])CC + O=[C]c1ccccc1 | 404.1 |
| C-C | CCC(CC)N[C]=O + [c]1ccccc1 (phenyl radical) | 418.5 |
| C-H | [CH2]CC(CC)NC(=O)c1ccccc1 + [H] (hydrogen atom) | 421.9 |
| C-H | C[CH]C(CC)NC(=O)c1ccccc1 + [H] (hydrogen atom) | 411.9 |
| C-H | CC[C](CC)NC(=O)c1ccccc1 + [H] (hydrogen atom) | 395.9 |
| N-H | CCC(CC)[N]C(=O)c1ccccc1 + [H] (hydrogen atom) | 441.7 |
| C-H | CCC(CC)NC(=O)c1[c]cccc1 + [H] (hydrogen atom) | 462.7 |
| C-H | CCC(CC)NC(=O)c1c[c]ccc1 + [H] (hydrogen atom) | 471.6 |
| C-H | CCC(CC)NC(=O)c1cc[c]cc1 + [H] (hydrogen atom) | 471.9 |